Calculated bonds broken and formed (gas phase, 298.15 K, bond dissociation enthalpies in kJ/mol, ±2 kJ/mol)

N#CCCC(Cl)[N+](=O)[O-] + ammonia (N) → NC(Cl)[N+](=O)[O-] + CCC#N; broken C-C in N#CCCC(Cl)[N+](=O)[O-] 361, N-H in ammonia (N) 449; formed C-N in NC(Cl)[N+](=O)[O-] 365, C-H in CCC#N 430; ΔH 810 - 795 = 15 kJ/mol

N#CCCCC(Cl)CN + hydrogen bromide (Br) → N#CCCCC(Cl)Br + methylamine (CN); broken C-C in N#CCCCC(Cl)CN 341, Br-H in hydrogen bromide (Br) 365; formed C-Br in N#CCCCC(Cl)Br 269, C-H in methylamine (CN) 388; ΔH 706 - 657 = 49 kJ/mol

NC(=O)CCC(F)Cl + bromine (BrBr) → NC(=O)CCBr + FC(Cl)Br; broken C-C in NC(=O)CCC(F)Cl 392, Br-Br in bromine (BrBr) 192; formed C-Br in NC(=O)CCBr 297, C-Br in FC(Cl)Br 272; ΔH 584 - 569 = 15 kJ/mol

NCC(Cl)CCC(N)=O + hydrogen peroxide (OO) → hydroxylamine (NO) + NC(=O)CCC(Cl)CO; broken N-C in NCC(Cl)CCC(N)=O 362, O-O in hydrogen peroxide (OO) 210; formed N-O in hydroxylamine (NO) 266, C-O in NC(=O)CCC(Cl)CO 398; ΔH 572 - 664 = -92 kJ/mol

NCC(Cl)CCC1CO1 + hydrogen peroxide (OO) → NCC(O)Cl + (2-hydroxyethyl)oxirane (OCCC1CO1); broken C-C in NCC(Cl)CCC1CO1 374, O-O in hydrogen peroxide (OO) 210; formed C-O in NCC(O)Cl 417, C-O in (2-hydroxyethyl)oxirane (OCCC1CO1) 399; ΔH 584 - 816 = -232 kJ/mol